Computed proton affinities (isolated molecules, 298.15 K, machine-learned potential, ±0.4 kcal/mol)

CCCCC(C)N:

ion formed: atom, proton affinity (kcal/mol)
CCCCC(C)[NH3+]: N, 223.5

CP(C)C1C=COC1:

C[PH+](C)C1C=COC1: P, 228.9
CP(C)C1C=C[OH+]C1: O, 191.3

CC(=N)N:

CC(N)=[NH2+]: N, 233.1

CCOC(=O)C(O)CN:

CCOC(=O)C(O)C[NH3+]: N, 224.7

C#CCCC([SiH3])=S:

C#CCCC([SiH3])=[SH+]: S, 202.0